Calculated conformers (isolated molecules, atoms numbered as in the SMILES, hydrogens last, ±0.1 kcal/mol)

C[C@H](O)[C@@]1(O)C[C@H]2CCN[C@H]2C1

conformer,shape,relative energy (kcal/mol)
1,C1-C2-O3-H17 166°; C1-C2-C4-O5 62°; C2-C4-O5-H18 45°; hydrogen bond O5-H···O3 2.28 Å,0.00
2,C1-C2-O3-H17 -51°; C1-C2-C4-O5 180°; C2-C4-O5-H18 -44°; hydrogen bond O5-H···O3 2.17 Å,0.72
3,C1-C2-O3-H17 43°; C1-C2-C4-O5 62°; C2-C4-O5-H18 52°,0.78
4,C1-C2-O3-H17 65°; C1-C2-C4-O5 179°; C2-C4-O5-H18 -49°; hydrogen bond O5-H···O3 2.15 Å,0.88
5,C1-C2-O3-H17 -74°; C1-C2-C4-O5 64°; C2-C4-O5-H18 160°,1.23

C[C@H](O)[C@]12CCC[C@@]1(C)S[C@H]2C

conformer,shape,relative energy (kcal/mol)
1,C1-C2-O3-H17 49°; C1-C2-C4-C5 -58°,0.00
2,C1-C2-O3-H17 57°; C1-C2-C4-C5 51°,0.78
3,C1-C2-O3-H17 -140°; C1-C2-C4-C5 -60°,2.63
4,C1-C2-O3-H17 169°; C1-C2-C4-C5 49°,3.09
5,C1-C2-O3-H17 46°; C1-C2-C4-C5 -66°,4.30